## Effects of one substituent (calculated, gas phase)

### Length of the C-N bond

| substituent | molecule | length of the C-N bond (Å) |
| --- | --- | --- |
| H | CC#CNC(=O)O | 1.370 |
| cyanomethyl | CC#CN(CC#N)C(=O)O | 1.378 |
| 2-furyl | CC#CN(C(=O)O)c1ccco1 | 1.382 |
| acetoxy | CC#CN(OC(C)=O)C(=O)O | 1.384 |
| 4-cyanophenyl | CC#CN(C(=O)O)c1ccc(C#N)cc1 | 1.387 |
| acetyl | CC#CN(C(C)=O)C(=O)O | 1.452 |

### Length of the C:C bond

| substituent | molecule | length of the C:C bond (Å) |
| --- | --- | --- |
| dimethylamino | CN(C)c1nc(C2CC2)co1 | 1.347 |
| tert-butyl | CC(C)(C)c1nc(C2CC2)co1 | 1.350 |
| mercapto | Sc1nc(C2CC2)co1 | 1.351 |
| benzyl | c1ccc(Cc2nc(C3CC3)co2)cc1 | 1.351 |
| cyclopropyl | c1oc(C2CC2)nc1C1CC1 | 1.351 |
| chloro | Clc1nc(C2CC2)co1 | 1.352 |
| methylsulfonyl | CS(=O)(=O)c1nc(C2CC2)co1 | 1.353 |
| ethynyl | C#Cc1nc(C2CC2)co1 | 1.355 |

### Length of the O=P bond

| substituent | molecule | length of the O=P bond (Å) |
| --- | --- | --- |
| trifluoromethyl | O=P(O)(O)Oc1cccc(C(F)(F)F)c1 | 1.455 |
| difluoromethyl | O=P(O)(O)Oc1cccc(C(F)F)c1 | 1.455 |
| methoxycarbonyl | COC(=O)c1cccc(OP(=O)(O)O)c1 | 1.456 |
| 4-pyridyl | O=P(O)(O)Oc1cccc(-c2ccncc2)c1 | 1.456 |
| trimethylsilyl | C[Si](C)(C)c1cccc(OP(=O)(O)O)c1 | 1.456 |
| methoxymethyl | COCc1cccc(OP(=O)(O)O)c1 | 1.456 |
| cyclobutyl | O=P(O)(O)Oc1cccc(C2CCC2)c1 | 1.456 |
| carbamoyl | NC(=O)c1cccc(OP(=O)(O)O)c1 | 1.457 |